## Calculated conformers (gas phase, atoms numbered as in the SMILES, hydrogens last, ±0.4 kJ/mol)

### OCC[C@H](O)[C@@H](O)Cc1ccccc1

| conformer | shape | relative energy (kJ/mol) |
| --- | --- | --- |
| 1 | H15-O1-C2-C3 74°; O1-C2-C3-C4 64°; C2-C3-C4-O5 -63°; C3-C4-O5-H21 38°; C3-C4-C6-O7 63°; hydrogen bond O5-H···O1 1.94 Å; hydrogen bond O7-H···O5 2.24 Å | 0.00 |
| 2 | H15-O1-C2-C3 171°; O1-C2-C3-C4 74°; C2-C3-C4-O5 58°; C3-C4-O5-H21 -98°; C3-C4-C6-O7 79°; hydrogen bond O5-H···O7 2.08 Å; hydrogen bond O7-H···O1 1.84 Å | 4.25 |
| 3 | H15-O1-C2-C3 -72°; O1-C2-C3-C4 76°; C2-C3-C4-O5 61°; C3-C4-O5-H21 48°; C3-C4-C6-O7 73°; hydrogen bond O1-H···O7 1.87 Å; hydrogen bond O7-H···O5 2.13 Å | 4.55 |
| 4 | H15-O1-C2-C3 -176°; O1-C2-C3-C4 63°; C2-C3-C4-O5 -68°; C3-C4-O5-H21 40°; C3-C4-C6-O7 167°; hydrogen bond O5-H···O1 1.90 Å; hydrogen bond O7-H···O5 2.00 Å | 5.79 |
| 5 | H15-O1-C2-C3 74°; O1-C2-C3-C4 62°; C2-C3-C4-O5 -69°; C3-C4-O5-H21 47°; C3-C4-C6-O7 -64°; hydrogen bond O5-H···O1 2.00 Å | 6.48 |

### COC(=O)[C@H]1C[C@H]1S(C)(=O)=O

| conformer | shape | relative energy (kJ/mol) |
| --- | --- | --- |
| 1 | C1-O2-C3-O4 7°; O2-C3-C5-C6 34°; C6-C7-S8-C9 149° | 0.00 |
| 2 | C1-O2-C3-O4 -5°; O2-C3-C5-C6 174°; C6-C7-S8-C9 -6° | 5.72 |
| 3 | C1-O2-C3-O4 -4°; O2-C3-C5-C6 -145°; C6-C7-S8-C9 155° | 6.08 |
| 4 | C1-O2-C3-O4 -6°; O2-C3-C5-C6 -148°; C6-C7-S8-C9 -75° | 11.08 |
| 5 | C1-O2-C3-O4 9°; O2-C3-C5-C6 24°; C6-C7-S8-C9 -75° | 14.22 |

### CCc1nnn([P@](C)CC(=O)OC(C)(C)C)n1

| conformer | shape | relative energy (kJ/mol) |
| --- | --- | --- |
| 1 | C1-C2-C3-N4 -72°; N5-N6-P7-C8 -144°; N6-P7-C9-C10 -78°; P7-C9-C10-O11 -98°; C9-C10-O12-C13 -172° | 0.00 |
| 2 | C1-C2-C3-N4 72°; N5-N6-P7-C8 13°; N6-P7-C9-C10 37°; P7-C9-C10-O11 -94°; C9-C10-O12-C13 -178° | 5.36 |
| 3 | C1-C2-C3-N4 -72°; N5-N6-P7-C8 -156°; N6-P7-C9-C10 42°; P7-C9-C10-O11 -97°; C9-C10-O12-C13 -179° | 5.75 |
| 4 | C1-C2-C3-N4 -89°; N5-N6-P7-C8 13°; N6-P7-C9-C10 38°; P7-C9-C10-O11 -93°; C9-C10-O12-C13 -178° | 6.87 |
| 5 | C1-C2-C3-N4 -68°; N5-N6-P7-C8 49°; N6-P7-C9-C10 179°; P7-C9-C10-O11 -16°; C9-C10-O12-C13 179° | 9.33 |